Molecules relaxed and distorted, calculated positions (Å). Atoms in the order of the SMILES, hydrogens last

# C/C(=C\c1ccc([N+](=O)[O-])cc1)[S@](C)=O

Relaxed:
| atom | x (Å) | y (Å) | z (Å) |
| --- | --- | --- | --- |
| C1 | -1.698 | 0.368 | 1.699 |
| C2 | -0.646 | 1.312 | 1.205 |
| C3 | 0.387 | 1.084 | 0.386 |
| C4 | 0.720 | -0.175 | -0.288 |
| C5 | 2.069 | -0.460 | -0.533 |
| C6 | 2.452 | -1.640 | -1.150 |
| C7 | 1.464 | -2.531 | -1.541 |
| N8 | 1.856 | -3.785 | -2.195 |
| O9 | 0.964 | -4.546 | -2.541 |
| O10 | 3.050 | -3.992 | -2.352 |
| C11 | 0.117 | -2.272 | -1.345 |
| C12 | -0.248 | -1.090 | -0.717 |
| S13 | -0.692 | 2.944 | 1.946 |
| C14 | -2.222 | 3.468 | 1.151 |
| O15 | 0.387 | 3.757 | 1.347 |
| H16 | -2.020 | 0.654 | 2.702 |
| H17 | -2.579 | 0.372 | 1.056 |
| H18 | -1.315 | -0.650 | 1.743 |
| H19 | 1.073 | 1.913 | 0.243 |
| H20 | 2.823 | 0.251 | -0.225 |
| H21 | 3.489 | -1.876 | -1.332 |
| H22 | -0.618 | -2.984 | -1.685 |
| H23 | -1.296 | -0.868 | -0.587 |
| H24 | -2.070 | 3.437 | 0.074 |
| H25 | -3.041 | 2.818 | 1.457 |
| H26 | -2.409 | 4.485 | 1.484 |

0.525 eV higher:
| atom | x (Å) | y (Å) | z (Å) |
| --- | --- | --- | --- |
| C1 | -1.701 | 0.368 | 1.714 |
| C2 | -0.640 | 1.289 | 1.200 |
| C3 | 0.355 | 1.099 | 0.376 |
| C4 | 0.716 | -0.145 | -0.288 |
| C5 | 2.074 | -0.453 | -0.533 |
| C6 | 2.410 | -1.633 | -1.107 |
| C7 | 1.453 | -2.521 | -1.533 |
| N8 | 1.845 | -3.797 | -2.187 |
| O9 | 0.952 | -4.552 | -2.547 |
| O10 | 3.045 | -4.011 | -2.346 |
| C11 | 0.101 | -2.269 | -1.347 |
| C12 | -0.205 | -1.105 | -0.713 |
| S13 | -0.710 | 2.979 | 2.002 |
| C14 | -2.213 | 3.479 | 1.164 |
| O15 | 0.421 | 3.788 | 1.335 |
| H16 | -2.013 | 0.665 | 2.693 |
| H17 | -2.586 | 0.361 | 1.083 |
| H18 | -1.324 | -0.656 | 1.729 |
| H19 | 1.092 | 1.925 | 0.202 |
| H20 | 2.817 | 0.239 | -0.236 |
| H21 | 3.512 | -1.885 | -1.351 |
| H22 | -0.638 | -2.964 | -1.688 |
| H23 | -1.322 | -0.890 | -0.592 |
| H24 | -2.076 | 3.420 | 0.113 |
| H25 | -3.041 | 2.839 | 1.469 |
| H26 | -2.408 | 4.487 | 1.483 |

# O=CCC(=O)[C@H](O)c1ccncc1

0.568 eV higher:
| atom | x (Å) | y (Å) | z (Å) |
| --- | --- | --- | --- |
| O1 | 0.534 | 2.405 | -1.800 |
| C2 | -0.190 | 1.598 | -2.282 |
| C3 | -0.093 | 0.118 | -2.133 |
| C4 | 1.182 | -0.316 | -1.362 |
| O5 | 1.969 | -1.075 | -1.911 |
| C6 | 1.373 | 0.143 | 0.065 |
| O7 | 2.561 | -0.591 | 0.543 |
| C8 | 0.197 | -0.150 | 0.905 |
| C9 | -0.706 | 0.882 | 1.162 |
| C10 | -1.845 | 0.628 | 1.934 |
| N11 | -2.120 | -0.634 | 2.404 |
| C12 | -1.206 | -1.566 | 2.136 |
| C13 | -0.092 | -1.424 | 1.419 |
| H14 | -1.077 | 1.934 | -2.853 |
| H15 | -0.939 | -0.268 | -1.627 |
| H16 | -0.061 | -0.339 | -3.106 |
| H17 | 1.604 | 1.169 | -0.013 |
| H18 | 2.905 | -1.049 | -0.159 |
| H19 | -0.529 | 1.923 | 0.803 |
| H20 | -2.558 | 1.386 | 2.128 |
| H21 | -1.480 | -2.563 | 2.545 |
| H22 | 0.618 | -2.229 | 1.241 |

Relaxed:
| atom | x (Å) | y (Å) | z (Å) |
| --- | --- | --- | --- |
| O1 | 0.516 | 2.428 | -1.790 |
| C2 | -0.217 | 1.603 | -2.274 |
| C3 | -0.064 | 0.111 | -2.117 |
| C4 | 1.178 | -0.344 | -1.389 |
| O5 | 1.981 | -1.075 | -1.924 |
| C6 | 1.425 | 0.100 | 0.054 |
| O7 | 2.529 | -0.592 | 0.565 |
| C8 | 0.197 | -0.133 | 0.899 |
| C9 | -0.703 | 0.892 | 1.163 |
| C10 | -1.844 | 0.610 | 1.906 |
| N11 | -2.134 | -0.600 | 2.389 |
| C12 | -1.255 | -1.575 | 2.137 |
| C13 | -0.086 | -1.397 | 1.407 |
| H14 | -1.081 | 1.906 | -2.888 |
| H15 | -0.952 | -0.247 | -1.587 |
| H16 | -0.071 | -0.347 | -3.107 |
| H17 | 1.621 | 1.177 | 0.009 |
| H18 | 2.932 | -1.044 | -0.190 |
| H19 | -0.516 | 1.898 | 0.811 |
| H20 | -2.554 | 1.394 | 2.132 |
| H21 | -1.498 | -2.548 | 2.543 |
| H22 | 0.599 | -2.217 | 1.250 |